**Tautomeric equilibria (calculated, gas phase, 298.15 K, machine-learned potential, ±3 kJ/mol)**

tautomer A: tautomer B | ΔH (A to B) (kJ/mol) | ΔG (A to B) (kJ/mol) | B at equilibrium (%)
CC(C)CCC(C)C(N)=O: CC(CCC(C)C)=C(N)O | 99.7 | 102.9 | <1
CC(C)CCC(C)C(N)=O: CC(C)CCC(C)C(=N)O | 48.0 | 51.0 | <1
C=Cc1nc(NC(C)=O)cc([N+](=O)[O-])n1: C=Cc1nc(=NC(C)=O)cc([N+](=O)[O-])[nH]1 | 89.3 | 88.5 | <1
C=Cc1nc(NC(C)=O)cc([N+](=O)[O-])n1: C=Cc1nc([N+](=O)[O-])cc(=NC(C)=O)[nH]1 | 35.2 | 37.2 | <1
C=Cc1nc(NC(C)=O)cc([N+](=O)[O-])n1: C=Cc1nc(=NC(=C)O)cc([N+](=O)[O-])[nH]1 | 145.9 | 149.1 | <1
C=Cc1nc(NC(C)=O)cc([N+](=O)[O-])n1: C=Cc1nc([N+](=O)[O-])cc(=NC(=C)O)[nH]1 | 133.6 | 137.0 | <1